## Isomers of C5H8BFO4 (calculated, isolated molecules, 298.15 K, machine-learned potential, ±0.009 eV)

isomer,ΔH relative to the lowest isomer listed (eV)
O=C1OC[C@H](B(O)O)[C@@H]1CF,0.135
O=C1OC[C@H](B(O)O)[C@H]1CF,0.000